Calculated bond lengths and angles (isolated molecules, atoms numbered as in the SMILES, hydrogens last):

O=S(=O)(Nc1ccccc1)c1cc2ccccc2c2c1SCCC2

bond: length (Å)
- O1=S2: 1.425
- S2=O3: 1.424
- S2-N4: 1.651
- N4-C5: 1.424
- C5:C6: 1.392
- C6:C7: 1.390
- C7:C8: 1.391
- C8:C9: 1.390
- C9:C10: 1.390
- S2-C11: 1.770
- C11:C12: 1.365
- C12:C13: 1.412
- C13:C14: 1.414
- C14:C15: 1.371
- C15:C16: 1.409
- C16:C17: 1.374
- C17:C18: 1.419
- C18:C19: 1.435
- C19:C20: 1.385
- C20-S21: 1.771
- S21-C22: 1.799
- C22-C23: 1.514
- C23-C24: 1.519
- C10:C5: 1.393
- C20:C11: 1.433
- C18:C13: 1.416
- C24-C19: 1.514

angle: value (degrees)
- O1-S2-O3: 121.3
- O1-S2-N4: 105.4
- O1-S2-C11: 109.2
- O3-S2-N4: 107.8
- O3-S2-C11: 107.4
- N4-S2-C11: 104.5
- S2-N4-C5: 119.0
- N4-C5-C6: 120.5
- N4-C5-C10: 119.2
- C6-C5-C10: 120.3
- C5-C6-C7: 119.3
- C6-C7-C8: 120.7
- C7-C8-C9: 119.6
- C8-C9-C10: 120.1

C#CCOCC

bond: length (Å)
- C1#C2: 1.205
- C2-C3: 1.470
- C3-O4: 1.408
- O4-C5: 1.418
- C5-C6: 1.508

angle: value (degrees)
- C1-C2-C3: 179.5
- C2-C3-O4: 113.2
- C3-O4-C5: 112.5
- O4-C5-C6: 108.0

C=C[C@@H](CC)OC/C=C/CF

bond: length (Å)
- C1=C2: 1.332
- C2-C3: 1.499
- C3-C4: 1.519
- C4-C5: 1.521
- C3-O6: 1.430
- O6-C7: 1.410
- C7-C8: 1.500
- C8=C9: 1.331
- C9-C10: 1.486
- C10-F11: 1.395

angle: value (degrees)
- C1-C2-C3: 123.9
- C2-C3-C4: 111.2
- C2-C3-O6: 110.6
- C4-C3-O6: 106.7
- C3-C4-C5: 113.4
- C3-O6-C7: 113.8
- O6-C7-C8: 114.0
- C7-C8-C9: 125.0
- C8-C9-C10: 122.8
- C9-C10-F11: 109.9

C=C[C@@H](CC)OC/C=C\CF

bond: length (Å)
- C1=C2: 1.332
- C2-C3: 1.499
- C3-C4: 1.519
- C4-C5: 1.521
- C3-O6: 1.426
- O6-C7: 1.422
- C7-C8: 1.508
- C8=C9: 1.334
- C9-C10: 1.490
- C10-F11: 1.393

angle: value (degrees)
- C1-C2-C3: 123.8
- C2-C3-C4: 111.5
- C2-C3-O6: 111.0
- C4-C3-O6: 106.6
- C3-C4-C5: 112.9
- C3-O6-C7: 113.7
- O6-C7-C8: 113.5
- C7-C8-C9: 123.6
- C8-C9-C10: 124.5
- C9-C10-F11: 109.0